## Molecules heated until they break, 1.5 ps at each temperature, calculated

SMILES                                                                                                                                                            first breaks at (K)  bonds broken                   pieces
FC(F)(/N=N/c1ccccc1)N[SiH2]NC(F)(F)/N=N/c1ccccc1                                                                                                                  3200                 2 C–F, 2 C–N, N–H and N–Si     C7H7F2N3Si, C6H5, CHFN, HF and N2 (nitrogen)
ONNSC12CC(SNNO)(C1)C2                                                                                                                                             2500                 C–C and N–N                    C5H10N3OS2 and H2NO
C=CC1CCCC(C=C)C1                                                                                                                                                  none up to 4000      none                           C10H16
FC(F)(F)NNO[PH]1=N[PH2]=NP(ONNC(F)(F)F)(ONNC(F)(F)F)=N1                                                                                                           1800                 C–N, 3 N–H and 2 N–O           CH7F3N5O3P3, CHF3N2, CF3, N2 and H
CC(C)(PS)C1COC(P)COCCO1                                                                                                                                           4000                 2 C–C, 2 C–O, C–P and P–H      C4H7, C3H6OP, PH2S, 2 CH2O and H
ClC#CN1B(C#CC2CCCCC2)NBNB1OC12CC3CC(CC(C3)C1)C2                                                                                                                   3200                 2 C–C and C–H                  C17H23B3ClN3O, C3H5 and H
N#CC(=O)c1cc2ccc3ccc(C(=O)C#N)c4ccc(c1)c2c34                                                                                                                      none up to 4000      none                           C20H8N2O2
CC(C)(OF)C12CC3CC([SiH3])(CC(NCC=O)(C3)C1)C2                                                                                                                      4000                 4 C–C, 2 C–H, C–Si and F–O     C15H24FNO2Si and H2
O=C(O)C(F)(F)C=C[SiH2]C=CC(F)(F)C(=O)O                                                                                                                            4000                 C–C and C–O                    C7H7F4O2Si, CO (carbon monoxide) and HO
COC/N=N/OC(=O)S(=O)(=O)C(=O)/C=C/C12CC(C34CC5CC(CC(C5)C3)C4)(C1)C2                                                                                                1000                 C–N, 2 C–S and N–O             C18H23O, C2H5O, CO2 (carbon dioxide), SO2 (sulfur dioxide) and N2
CONNSSC1CC12CC2SSNNOC                                                                                                                                             2500                 C–C, 2 C–S, 2 N–O and 2 N–S    C5H6, 2 CH3O, 2 H2N2 and 2 S2
O=[N+]([O-])OOC(F)(F)OOc1cc2c(OOC(F)(F)OO[N+](=O)[O-])c(OOC(F)(F)OO[N+](=O)[O-])cc(OOC(F)(F)OO[N+](=O)[O-])c2c(OOC(F)(F)OO[N+](=O)[O-])c1OOC(F)(F)OO[N+](=O)[O-]  1800                 2 C~C, 5 C–O, 6 N–O and 6 O–O  C10H2F2O8, 5 CF2O, 6 NO2, 5 O2 and CO (carbon monoxide)
O=C(PC12CC3CC(CC(C3)C1)C2)C12CC3CC(CC([SiH2]Oc4ccccc4)(C3)C1)C2                                                                                                   3200                 2 C–C and C–P                  C16H21OSi, C10H16P and CO (carbon monoxide)
Cc1ccc(C)c(C)c1C                                                                                                                                                  none up to 4000      none                           C10H14
C1CC1PP[SiH](PPC1CC1)PPC1CC1                                                                                                                                      3200                 2 P–P and P–Si                 C6H13P3, C3H6P and P2SiH3
C=Cc1cscc1NNPOC                                                                                                                                                   3200                 C–O and N–P                    C6H7N2S, CH3 and PHO
N#C[SiH2]OSC1COC(SO[SiH2]C#N)COC(SO[SiH2]C#N)CO1                                                                                                                  3200                 C–O, C–S and 2 C–Si            C8H13N2O5S2Si2 and CH2NOSSi
Brc1ccc(/N=N/NC23CC4CC(C2)CC(N/N=N/c2ccc(Br)cc2)(C4)C3)cc1                                                                                                        3200                 2 C–C, C–N and 2 N–N           C10H16N2, C6H4BrN2, C6H4Br and N2 (nitrogen)
O=C(NNS)c1c(OC(F)(F)[SiH2]P)ccc2ccccc12                                                                                                                           3200                 C–C, C–F, C–Si and N–N         C11H6FO, PSiH4F, CHNO and H2NS
[N-]=[N+]=NPC(=O)OC(=O)B1NBN(C(=O)OC(=O)PN=[N+]=[N-])B(C(=O)OC(=O)PN=[N+]=[N-])N1C(=O)OC(=O)PN=[N+]=[N-]                                                          2500                 B–C, C–O and C–P               C7H6B3N15O11P4 and CO